Torsional energies, calculated (isolated molecules, the rest relaxed at each angle, atoms numbered as in the SMILES, hydrogens last, ±0.4 kJ/mol):

**C=CCSC**

{"c2_c3_s4_c5_angle_degrees": -150, "energy_kj_per_mol": 8}
{"c2_c3_s4_c5_angle_degrees": -120, "energy_kj_per_mol": 12}
{"c2_c3_s4_c5_angle_degrees": -90, "energy_kj_per_mol": 5}
{"c2_c3_s4_c5_angle_degrees": -60, "energy_kj_per_mol": 0}
{"c2_c3_s4_c5_angle_degrees": -30, "energy_kj_per_mol": 10}
{"c2_c3_s4_c5_angle_degrees": 0, "energy_kj_per_mol": 18}
{"c2_c3_s4_c5_angle_degrees": 30, "energy_kj_per_mol": 10}
{"c2_c3_s4_c5_angle_degrees": 60, "energy_kj_per_mol": 0}
{"c2_c3_s4_c5_angle_degrees": 90, "energy_kj_per_mol": 5}
{"c2_c3_s4_c5_angle_degrees": 120, "energy_kj_per_mol": 12}
{"c2_c3_s4_c5_angle_degrees": 150, "energy_kj_per_mol": 8}
{"c2_c3_s4_c5_angle_degrees": 180, "energy_kj_per_mol": 7}

**C=C/C=C/C=C=O**

{"c1_c2_c3_c4_angle_degrees": -150, "energy_kj_per_mol": 7}
{"c1_c2_c3_c4_angle_degrees": -120, "energy_kj_per_mol": 24}
{"c1_c2_c3_c4_angle_degrees": -90, "energy_kj_per_mol": 28}
{"c1_c2_c3_c4_angle_degrees": -60, "energy_kj_per_mol": 18}
{"c1_c2_c3_c4_angle_degrees": -30, "energy_kj_per_mol": 13}
{"c1_c2_c3_c4_angle_degrees": 0, "energy_kj_per_mol": 15}
{"c1_c2_c3_c4_angle_degrees": 30, "energy_kj_per_mol": 13}
{"c1_c2_c3_c4_angle_degrees": 60, "energy_kj_per_mol": 18}
{"c1_c2_c3_c4_angle_degrees": 90, "energy_kj_per_mol": 28}
{"c1_c2_c3_c4_angle_degrees": 120, "energy_kj_per_mol": 24}
{"c1_c2_c3_c4_angle_degrees": 150, "energy_kj_per_mol": 7}
{"c1_c2_c3_c4_angle_degrees": 180, "energy_kj_per_mol": 0}

**c1csc([C@@H]2O[C@H]2c2cccs2)c1**

{"s3_c4_c5_o6_angle_degrees": -150, "energy_kj_per_mol": 3}
{"s3_c4_c5_o6_angle_degrees": -120, "energy_kj_per_mol": 6}
{"s3_c4_c5_o6_angle_degrees": -90, "energy_kj_per_mol": 7}
{"s3_c4_c5_o6_angle_degrees": -60, "energy_kj_per_mol": 8}
{"s3_c4_c5_o6_angle_degrees": -30, "energy_kj_per_mol": 7}
{"s3_c4_c5_o6_angle_degrees": 0, "energy_kj_per_mol": 2}
{"s3_c4_c5_o6_angle_degrees": 30, "energy_kj_per_mol": 0}
{"s3_c4_c5_o6_angle_degrees": 60, "energy_kj_per_mol": 3}
{"s3_c4_c5_o6_angle_degrees": 90, "energy_kj_per_mol": 7}
{"s3_c4_c5_o6_angle_degrees": 120, "energy_kj_per_mol": 10}
{"s3_c4_c5_o6_angle_degrees": 150, "energy_kj_per_mol": 7}
{"s3_c4_c5_o6_angle_degrees": 180, "energy_kj_per_mol": 2}